Calculated tautomers (isolated molecules, 298.15 K, ±1.5 to 4 kJ/mol):

tautomer A: tautomer B; ΔH (A to B) (kJ/mol); ΔG (A to B) (kJ/mol)
CP(C)CC1=CC=CC(=S)C1: CP(C)Cc1cccc(S)c1; -99; -97
COC(O)=CCN[N+](=O)[O-]: COC(=O)CCN[N+](=O)[O-]; -107; -106
OC1=CC(S)CN1Br: O=C1CC(S)CN1Br; -87; -87
CC(O)=C1CCCC(F)C1: CC(=O)C1CCCC(F)C1; -49; -49
C=C(O)C1CCCC(F)C1: CC(=O)C1CCCC(F)C1; -48; -50
CC(=O)OC1=CSC(=Cc2ccccc2)N1: CC(=O)Oc1csc(Cc2ccccc2)n1; -80; -79
C=C(O)Oc1csc(Cc2ccccc2)n1: CC(=O)Oc1csc(Cc2ccccc2)n1; -101; -104
C=C(O)OC1=CSC(=Cc2ccccc2)N1: CC(=O)Oc1csc(Cc2ccccc2)n1; -190; -189
C=CC1CC(F)=C(O)O1: C=CC1CC(F)C(=O)O1; -117; -115
CS(=O)(=O)C1CCN(C(=N)O)CC1: CS(=O)(=O)C1CCN(C(N)=O)CC1; -68; -68
CC=NC(=C(O)O)c1ccc([N+](=O)[O-])cc1: C=CNC(C(=O)O)c1ccc([N+](=O)[O-])cc1; -43; -42
CC=NC(C(=O)O)c1ccc([N+](=O)[O-])cc1: C=CNC(C(=O)O)c1ccc([N+](=O)[O-])cc1; 14; 16
C=CNC(=C(O)O)c1ccc([N+](=O)[O-])cc1: C=CNC(C(=O)O)c1ccc([N+](=O)[O-])cc1; -74; -75
COC(=O)C=C(O)N(C)CC(C)(C)C: COC(=O)CC(=O)N(C)CC(C)(C)C; -16; -19
COC(O)=CC(=O)N(C)CC(C)(C)C: COC(=O)CC(=O)N(C)CC(C)(C)C; -29; -32
C#CCC(=C=O)C=C(N)O: C#CCC(=C=O)CC(N)=O; -82; -82
C#CCC(=C=O)CC(=N)O: C#CCC(=C=O)CC(N)=O; -49; -51
CC(O)=Nc1nnoc1[Si](C)(CSCBr)CC(C)(C)C: CC(=O)Nc1nnoc1[Si](C)(CSCBr)CC(C)(C)C; -29; -28
C=C(O)Nc1nnoc1[Si](C)(CSCBr)CC(C)(C)C: CC(=O)Nc1nnoc1[Si](C)(CSCBr)CC(C)(C)C; -110; -107